## Bond dissociation enthalpies, calculated (gas phase, 298.15 K, ±0.4 kcal/mol)

### CC(=O)C=CCBr

bond: radicals formed; bond dissociation enthalpy (kcal/mol)
C-C: [CH3] + O=[C]C=CCBr; 84.8
C-C: C[C]=O + [CH]=CCBr; 96.3
C-C: [CH]=CC(C)=O + [CH2]Br; 100.3
C-Br: [CH2]C=CC(C)=O + [Br]; 52.9
C-H: [CH2]C(=O)C=CCBr + [H]; 96.3
C-H: CC(=O)[C]=CCBr + [H]; 110.2
C-H: CC(=O)C=[C]CBr + [H]; 106.7
C-H: CC(=O)C=C[CH]Br + [H]; 82.5

### CC(=O)CC=CCBr

C-C: [CH3] + O=[C]CC=CCBr; 84.8
C-C: C[C]=O + [CH2]C=CCBr; 67.7
C-C: [CH2]C(C)=O + [CH]=CCBr; 96.0
C-C: [CH]=CCC(C)=O + [CH2]Br; 101.3
C-Br: [CH2]C=CCC(C)=O + [Br]; 56.7
C-H: [CH2]C(=O)CC=CCBr + [H]; 96.3
C-H: CC(=O)[CH]C=CCBr + [H]; 81.1
C-H: CC(=O)C[C]=CCBr + [H]; 109.1
C-H: CC(=O)CC=[C]CBr + [H]; 108.7
C-H: CC(=O)CC=C[CH]Br + [H]; 86.2

### CC(=O)NC=CCBr

C-C: [CH3] + O=[C]NC=CCBr; 90.1
C-N: C[C]=O + [NH]C=CCBr; 81.8
C-N: CC([NH])=O + [CH]=CCBr; 111.6
C-C: [CH]=CNC(C)=O + [CH2]Br; 102.9
C-Br: [CH2]C=CNC(C)=O + [Br]; 54.8
C-H: [CH2]C(=O)NC=CCBr + [H]; 97.9
N-H: CC(=O)[N]C=CCBr + [H]; 94.9
C-H: CC(=O)N[C]=CCBr + [H]; 110.2
C-H: CC(=O)NC=[C]CBr + [H]; 110.5
C-H: CC(=O)NC=C[CH]Br + [H]; 85.1

### CC=CCBr

C-C: [CH3] + [CH]=CCBr; 102.7
C-C: [CH]=CC + [CH2]Br; 101.4
C-Br: [CH2]C=CC + [Br]; 56.6
C-H: [CH2]C=CCBr + [H]; 86.6
C-H: C[C]=CCBr + [H]; 108.6
C-H: CC=[C]CBr + [H]; 107.7
C-H: CC=C[CH]Br + [H]; 85.7

### ClCC=CCBr

C-Cl: [Cl] + [CH2]C=CCBr; 68.3
C-C: [CH2]Cl + [CH]=CCBr; 99.9
C-C: [CH]=CCCl + [CH2]Br; 101.5
C-Br: [CH2]C=CCCl + [Br]; 55.7
C-H: Cl[CH]C=CCBr + [H]; 83.2
C-H: ClC[C]=CCBr + [H]; 109.2
C-H: ClCC=[C]CBr + [H]; 108.6
C-H: ClCC=C[CH]Br + [H]; 86.1

### FC(F)C=CCBr

C-F: [F] + F[CH]C=CCBr; 103.8
C-C: F[CH]F + [CH]=CCBr; 105.2
C-C: [CH]=CC(F)F + [CH2]Br; 101.1
C-Br: [CH2]C=CC(F)F + [Br]; 55.8
C-H: F[C](F)C=CCBr + [H]; 89.2
C-H: FC(F)[C]=CCBr + [H]; 113.1
C-H: FC(F)C=[C]CBr + [H]; 107.7
C-H: FC(F)C=C[CH]Br + [H]; 85.7